# Conformers, calculated (isolated molecules, atoms numbered as in the SMILES, hydrogens last, machine-learned potential, ±0.4 kJ/mol)

## CCONC[C@@H](c1ccccc1)N1C[C@@H](CO)[C@@]1(NN)NC(C)=O

conformer	shape	energy above the lowest (kJ/mol)
1	C1-C2-O3-N4 177°; C2-O3-N4-C5 -111°; O3-N4-C5-C6 -179°; N4-C5-C6-C7 63°; C5-C6-C7-C8 68°; hydrogen bond O17-H···N13 2.02 Å	0.0
2	C1-C2-O3-N4 180°; C2-O3-N4-C5 -116°; O3-N4-C5-C6 -58°; N4-C5-C6-C7 159°; C5-C6-C7-C8 -93°; hydrogen bond N19-H···O24 2.09 Å	9.0
3	C1-C2-O3-N4 177°; C2-O3-N4-C5 -113°; O3-N4-C5-C6 -178°; N4-C5-C6-C7 63°; C5-C6-C7-C8 76°; hydrogen bond N19-H···O24 2.13 Å	13.3

## CCONC[C@@H](c1ccccc1)N1C[C@H](CO)[C@@]1(NN)NC(C)=O

conformer	shape	energy above the lowest (kJ/mol)
1	C1-C2-O3-N4 71°; C2-O3-N4-C5 125°; O3-N4-C5-C6 57°; N4-C5-C6-C7 58°; C5-C6-C7-C8 65°	0.0
2	C1-C2-O3-N4 74°; C2-O3-N4-C5 -143°; O3-N4-C5-C6 77°; N4-C5-C6-C7 84°; C5-C6-C7-C8 135°; hydrogen bond N19-H···O17 2.08 Å	6.0
3	C1-C2-O3-N4 180°; C2-O3-N4-C5 118°; O3-N4-C5-C6 61°; N4-C5-C6-C7 67°; C5-C6-C7-C8 77°; hydrogen bond N20-H···O3 2.30 Å	6.9
4	C1-C2-O3-N4 -172°; C2-O3-N4-C5 140°; O3-N4-C5-C6 -85°; N4-C5-C6-C7 67°; C5-C6-C7-C8 -118°; hydrogen bond N19-H···O24 2.24 Å; hydrogen bond N20-H···O17 2.00 Å	10.7
5	C1-C2-O3-N4 -177°; C2-O3-N4-C5 112°; O3-N4-C5-C6 -179°; N4-C5-C6-C7 68°; C5-C6-C7-C8 -108°; hydrogen bond O17-H···O24 1.93 Å; hydrogen bond N20-H···N13 2.15 Å	19.8